Proton affinities (computed, gas phase, 298.15 K, ±2 kJ/mol)

**C#Cc1cc(CC)no1**

ion formed: atom, proton affinity (kJ/mol)
C#Cc1cc(CC)[nH+]o1: N, 877

**C#Cc1cc(CC)on1**

C#Cc1cc(CC)o[nH+]1: N, 878